Conformers (computed, isolated molecules, atoms numbered as in the SMILES, hydrogens last, machine-learned potential, ±0.1 kcal/mol):

OCc1c[nH]c2ccccc12

{"conformer": "1", "shape": "H12-O1-C2-C3 47°; O1-C2-C3-C4 -118°", "relative_energy_kcal_per_mol": 0.00}
{"conformer": "2", "shape": "H12-O1-C2-C3 41°; O1-C2-C3-C4 99°", "relative_energy_kcal_per_mol": 0.70}
{"conformer": "3", "shape": "H12-O1-C2-C3 -180°; O1-C2-C3-C4 -1°", "relative_energy_kcal_per_mol": 1.48}

c1ccc(Cc2c[nH]c3ccccc23)cc1

{"conformer": "1", "shape": "C3-C4-C5-C6 -84°; C4-C5-C6-C7 -1°", "relative_energy_kcal_per_mol": 0.00}
{"conformer": "2", "shape": "C3-C4-C5-C6 40°; C4-C5-C6-C7 -122°", "relative_energy_kcal_per_mol": 0.08}
{"conformer": "3", "shape": "C3-C4-C5-C6 130°; C4-C5-C6-C7 125°", "relative_energy_kcal_per_mol": 0.16}
{"conformer": "4", "shape": "C3-C4-C5-C6 55°; C4-C5-C6-C7 87°", "relative_energy_kcal_per_mol": 1.12}

c1ccc2c(C3CC3)c[nH]c2c1

{"conformer": "1", "shape": "C4-C5-C6-C7 -78°", "relative_energy_kcal_per_mol": 0.00}
{"conformer": "2", "shape": "C4-C5-C6-C7 36°", "relative_energy_kcal_per_mol": 0.64}